# Conformers of CN(C[N+](=O)[O-])C(=O)C[N+](=O)[O-] (calculated, isolated molecules, atoms numbered as in the SMILES, hydrogens last, machine-learned potential, ±0.4 kJ/mol)

conformer: shape, energy above the lowest (kJ/mol)
- 1: C1-N2-C3-N4 80°; N2-C3-N4-O5 -178°; C1-N2-C7-O8 -166°; N2-C7-C9-N10 60°; C7-C9-N10-O11 -145°, 0.0
- 2: C1-N2-C3-N4 -78°; N2-C3-N4-O5 -27°; C1-N2-C7-O8 -7°; N2-C7-C9-N10 72°; C7-C9-N10-O11 85°, 1.1
- 3: C1-N2-C3-N4 76°; N2-C3-N4-O5 4°; C1-N2-C7-O8 -168°; N2-C7-C9-N10 176°; C7-C9-N10-O11 92°, 2.3